One bond to hydrogen stretched or pressed, calculated positions (Å) and forces (eV/Å, ±0.009). Atoms in the order of the SMILES, hydrogens last

| molecule | bond | relaxed length (Å) | length (Å) | force on H, away from its neighbour (eV/Å) | energy above the relaxed shape (eV) |
| --- | --- | --- | --- | --- | --- |
| C=CC(C=C)S/C=C/CCl | C7–H18 | 1.08 | 1.30 | -4.01 | 0.54 |
| CC(=O)C[C@@H]1C[C@H]1/C=C\c1ccccc1 | C5–H21 | 1.08 | 0.95 | 6.59 | 0.38 |
| COC[C@@H]1CC[C@H](B(O)O)C1=O | C3–H16 | 1.10 | 1.00 | 3.63 | 0.15 |
| C=C[C@@H](Br)N/C=C\C(C)(C)C | C7–H18 | 1.08 | 0.96 | 6.60 | 0.38 |
| C#CCC[C@@H](C#N)c1ccc(F)cc1 | C4–H19 | 1.09 | 1.20 | -2.60 | 0.16 |
| O=C(O)[C@@H](Cl)NF | O3–H8 | 0.97 | 1.07 | -3.46 | 0.19 |

# C=CC(C=C)S/C=C/CCl

atom x y z Fx Fy Fz
C1 0.29 -1.86 -1.52 0.01 0.00 -0.01
C2 -0.33 -0.68 -1.62 0.00 0.03 0.00
C3 0.25 0.60 -1.12 0.02 0.00 -0.04
C4 0.30 1.71 -2.13 -0.02 -0.02 -0.03
C5 -0.03 1.58 -3.41 0.00 0.00 0.00
S6 -0.75 1.24 0.29 0.01 -0.21 0.00
C7 -0.39 0.01 1.48 0.32 -3.32 -1.32
C8 -0.31 0.27 2.79 0.01 -0.26 -0.06
C9 -0.13 -0.81 3.79 -0.02 0.02 0.06
Cl10 1.42 -0.59 4.68 0.01 0.00 0.01
H11 1.28 -1.93 -1.10 0.00 0.00 -0.01
H12 -0.18 -2.76 -1.89 0.00 -0.01 0.00
H13 -1.33 -0.61 -2.04 0.00 0.00 0.01
H14 1.25 0.43 -0.72 0.00 0.00 0.01
H15 0.64 2.66 -1.75 0.01 0.02 0.01
H16 -0.36 0.65 -3.83 0.00 0.00 0.00
H17 0.05 2.43 -4.08 0.00 0.00 0.00
H18 -0.28 -1.20 1.03 -0.36 3.74 1.41
H19 -0.39 1.28 3.16 0.01 0.00 -0.04
H20 -0.09 -1.79 3.32 0.00 0.01 -0.02
H21 -0.90 -0.81 4.56 0.01 0.00 -0.01

# CC(=O)C[C@@H]1C[C@H]1/C=C\c1ccccc1

atom x y z Fx Fy Fz
C1 0.83 2.97 0.79 -0.01 0.00 0.01
C2 -0.61 2.64 0.49 -0.02 0.00 0.01
O3 -1.38 2.35 1.38 0.02 0.00 -0.01
C4 -1.03 2.63 -0.96 -0.10 -0.03 0.01
C5 -0.14 1.73 -1.79 -5.92 -2.17 1.07
C6 -0.73 0.88 -2.87 -0.05 -0.03 0.01
C7 -0.25 0.23 -1.60 -0.06 -0.02 -0.02
C8 0.97 -0.58 -1.63 0.02 0.01 0.00
C9 1.34 -1.54 -0.76 0.01 0.00 -0.01
C10 0.63 -1.97 0.45 0.02 -0.01 -0.01
C11 -0.04 -1.08 1.30 -0.01 0.03 -0.01
C12 -0.69 -1.53 2.44 -0.01 -0.01 0.02
C13 -0.68 -2.89 2.76 -0.02 0.00 0.03
C14 0.01 -3.78 1.95 0.00 0.00 -0.02
C15 0.66 -3.33 0.81 0.00 0.00 0.02
H16 1.46 2.12 0.51 0.00 -0.01 -0.01
H17 1.17 3.82 0.19 0.00 0.01 0.00
H18 0.95 3.17 1.85 0.01 0.00 -0.01
H19 -0.99 3.65 -1.34 0.00 0.00 0.00
H20 -2.06 2.29 -1.00 0.00 0.01 0.01
H21 0.74 2.05 -1.95 6.11 2.22 -1.09
H22 -1.80 0.94 -3.03 0.00 -0.01 0.00
H23 -0.14 0.71 -3.76 0.00 0.01 0.02
H24 -1.03 -0.09 -0.91 -0.01 -0.01 0.00
H25 1.63 -0.40 -2.47 -0.01 0.00 0.01
H26 2.25 -2.09 -0.99 -0.01 0.00 0.00
H27 -0.04 -0.02 1.08 0.00 -0.01 0.00
H28 -1.21 -0.83 3.07 0.01 0.00 0.00
H29 -1.18 -3.24 3.65 0.01 0.01 -0.02
H30 0.04 -4.83 2.20 0.00 -0.01 0.01
H31 1.20 -4.02 0.18 0.00 -0.01 -0.01

# COC[C@@H]1CC[C@H](B(O)O)C1=O

atom x y z Fx Fy Fz
C1 -0.88 -3.61 0.60 0.00 0.00 0.01
O2 -0.10 -2.53 1.07 -0.04 -0.03 0.10
C3 0.14 -1.60 0.04 -1.72 1.52 2.54
C4 0.96 -0.46 0.63 -0.08 0.07 0.02
C5 0.21 0.35 1.68 0.00 0.01 0.01
C6 -0.54 1.43 0.89 -0.01 -0.02 -0.03
C7 0.43 1.81 -0.24 0.01 0.00 0.03
B8 -0.15 2.46 -1.56 0.02 0.01 0.00
O9 -1.27 3.22 -1.47 -0.02 0.02 -0.04
O10 0.45 2.27 -2.77 0.00 0.00 0.00
C11 1.23 0.55 -0.49 0.00 -0.02 0.02
O12 1.94 0.35 -1.45 0.00 -0.01 -0.01
H13 -1.03 -4.29 1.44 0.00 0.00 -0.01
H14 -1.85 -3.27 0.23 0.00 0.00 0.00
H15 -0.37 -4.15 -0.21 0.00 -0.02 -0.01
H16 0.64 -2.02 -0.72 1.83 -1.55 -2.73
H17 -0.81 -1.22 -0.35 -0.04 0.05 0.06
H18 1.91 -0.87 0.98 0.03 -0.02 0.00
H19 0.93 0.83 2.36 0.00 0.00 0.00
H20 -0.44 -0.28 2.28 0.01 0.00 0.00
H21 -1.46 1.02 0.47 0.02 0.01 0.01
H22 -0.82 2.28 1.50 -0.01 0.01 0.01
H23 1.17 2.53 0.15 -0.01 -0.01 -0.01
H24 -1.53 3.58 -2.32 0.01 -0.01 0.03
H25 1.19 1.66 -2.68 0.00 0.00 0.00

# C=C[C@@H](Br)N/C=C\C(C)(C)C

atom x y z Fx Fy Fz
C1 -2.26 2.88 -2.86 0.00 0.00 0.00
C2 -1.37 1.97 -2.48 -0.03 0.02 -0.01
C3 -1.73 0.76 -1.71 0.00 0.00 0.00
Br4 -1.56 -0.81 -3.02 0.01 0.00 0.00
N5 -0.94 0.58 -0.57 -0.04 -0.03 0.01
C6 -1.27 -0.44 0.33 0.10 0.10 -0.07
C7 -0.45 -1.08 1.16 2.74 4.29 -3.87
C8 1.05 -0.92 1.30 0.02 0.07 -0.08
C9 1.42 0.51 1.71 0.04 0.02 -0.02
C10 1.54 -1.86 2.41 -0.04 0.00 -0.03
C11 1.77 -1.30 0.00 0.02 0.02 0.04
H12 -3.31 2.77 -2.62 0.02 -0.01 0.00
H13 -1.97 3.76 -3.42 0.00 0.00 0.00
H14 -0.32 2.08 -2.73 0.01 0.00 0.00
H15 -2.79 0.72 -1.46 0.00 0.01 0.00
H16 0.04 0.71 -0.73 0.01 0.00 0.00
H17 -2.33 -0.67 0.33 0.01 -0.01 0.01
H18 -0.86 -1.72 1.74 -2.84 -4.43 3.99
H19 1.10 1.25 0.97 0.00 -0.01 0.00
H20 2.50 0.61 1.83 -0.01 -0.01 0.00
H21 0.94 0.77 2.66 -0.01 0.00 0.02
H22 1.05 -1.63 3.35 0.00 0.00 0.01
H23 1.31 -2.90 2.15 0.00 -0.01 0.01
H24 2.61 -1.77 2.54 0.00 0.00 0.01
H25 1.54 -2.32 -0.28 0.00 -0.01 -0.01
H26 1.49 -0.66 -0.84 0.00 0.00 -0.01
H27 2.85 -1.21 0.14 -0.01 0.00 -0.01

# C#CCC[C@@H](C#N)c1ccc(F)cc1

atom x y z Fx Fy Fz
C1 2.06 3.07 0.16 0.03 0.02 -0.01
C2 1.00 2.62 0.52 0.00 -0.03 0.01
C3 -0.26 2.02 0.96 -0.08 -0.01 0.05
C4 -0.04 0.79 1.83 -2.06 -0.86 0.63
C5 0.75 -0.31 1.10 -0.09 -0.06 0.03
C6 1.00 -1.42 2.04 -0.01 0.05 -0.04
N7 1.16 -2.28 2.80 0.01 -0.04 0.03
C8 0.05 -0.80 -0.14 -0.01 -0.01 0.00
C9 -1.00 -1.72 -0.07 0.03 0.00 0.03
C10 -1.67 -2.13 -1.21 -0.02 -0.01 -0.01
C11 -1.29 -1.60 -2.43 0.04 0.03 -0.04
F12 -1.94 -1.98 -3.54 0.00 0.00 0.01
C13 -0.25 -0.68 -2.54 -0.05 -0.05 0.03
C14 0.41 -0.29 -1.39 0.04 0.04 -0.01
H15 2.98 3.50 -0.15 -0.02 -0.01 0.01
H16 -0.83 2.76 1.53 0.00 -0.01 -0.01
H17 -0.86 1.76 0.08 0.00 0.00 -0.02
H18 0.50 1.07 2.74 -0.09 -0.04 0.01
H19 -1.11 0.35 2.16 2.31 0.96 -0.70
H20 1.72 0.10 0.82 0.00 0.02 0.00
H21 -1.27 -2.14 0.89 0.00 0.00 -0.01
H22 -2.48 -2.84 -1.17 0.00 0.00 0.00
H23 0.02 -0.30 -3.51 0.01 0.01 -0.03
H24 1.22 0.42 -1.46 -0.02 -0.02 0.00

# O=C(O)[C@@H](Cl)NF

atom x y z Fx Fy Fz
O1 0.93 1.55 -0.18 0.00 0.00 0.06
C2 0.38 0.61 -0.69 0.12 0.17 -0.18
O3 0.28 0.39 -2.00 1.58 2.36 -1.58
C4 -0.26 -0.51 0.11 -0.01 -0.04 -0.02
Cl5 1.02 -1.75 0.38 0.01 -0.01 0.00
N6 -0.77 0.09 1.30 -0.02 0.00 0.00
F7 -1.28 -0.96 2.10 0.00 0.00 -0.01
H8 0.81 1.18 -2.49 -1.68 -2.50 1.71
H9 -1.06 -1.00 -0.43 -0.01 0.00 0.00
H10 0.00 0.46 1.86 0.01 0.01 0.00